**Reaction enthalpies from bond strengths, computed (isolated molecules, 298.15 K, bond dissociation enthalpies in kcal/mol, ±0.5 kcal/mol)**

ON=CC1CCN1 + hydrogen fluoride, F → ON=CF + C1CNC1; broken C-C in ON=CC1CCN1 94.3, F-H in hydrogen fluoride, F 136.3; formed C-F in ON=CF 119.5, C-H in C1CNC1 94.9; ΔH 230.6 - 214.4 = 16.2 kcal/mol